Calculated conformers (gas phase, atoms numbered as in the SMILES, hydrogens last, ±0.4 kJ/mol)

COC(=O)/C=C/C=C\C=C/CN

conformer: shape | relative energy (kJ/mol)
- 1: C1-O2-C3-O4 0°; O2-C3-C5-C6 -180°; C5-C6-C7-C8 180°; C7-C8-C9-C10 179°; C9-C10-C11-N12 112° | 0.0
- 2: C1-O2-C3-O4 0°; O2-C3-C5-C6 180°; C5-C6-C7-C8 180°; C7-C8-C9-C10 180°; C9-C10-C11-N12 125° | 0.1
- 3: C1-O2-C3-O4 0°; O2-C3-C5-C6 0°; C5-C6-C7-C8 -179°; C7-C8-C9-C10 -180°; C9-C10-C11-N12 -124° | 2.8
- 4: C1-O2-C3-O4 0°; O2-C3-C5-C6 -178°; C5-C6-C7-C8 -179°; C7-C8-C9-C10 -176°; C9-C10-C11-N12 -68° | 4.5
- 5: C1-O2-C3-O4 0°; O2-C3-C5-C6 180°; C5-C6-C7-C8 180°; C7-C8-C9-C10 178°; C9-C10-C11-N12 123° | 5.7

COC(=O)/C=C/C=C/C=C\Cc1ccccc1

- 1: C1-O2-C3-O4 0°; O2-C3-C5-C6 180°; C5-C6-C7-C8 -180°; C7-C8-C9-C10 179°; C9-C10-C11-C12 -112° | 0.0
- 2: C1-O2-C3-O4 0°; O2-C3-C5-C6 -1°; C5-C6-C7-C8 180°; C7-C8-C9-C10 -179°; C9-C10-C11-C12 112° | 2.7
- 3: C1-O2-C3-O4 0°; O2-C3-C5-C6 178°; C5-C6-C7-C8 179°; C7-C8-C9-C10 179°; C9-C10-C11-C12 -65° | 5.1
- 4: C1-O2-C3-O4 0°; O2-C3-C5-C6 -179°; C5-C6-C7-C8 -179°; C7-C8-C9-C10 -180°; C9-C10-C11-C12 -27° | 6.3